**Geometry (calculated, isolated molecules, Å, at the energy minimum)**

32
C14H16O2
H -2.24 -1.17 -1.75
C 1.01 -2.79 -0.47
C 0.35 0.24 2.13
C 0.87 -1.41 -0.44
H 0.39 5.44 -1.03
C -0.51 0.64 -0.90
H 1.14 -0.30 2.64
C 0.12 -5.11 -0.92
H 0.74 2.13 3.26
H -0.94 5.47 0.14
C -0.02 1.58 -0.06
C -0.34 2.99 -0.43
C 0.76 1.33 1.18
H -1.15 1.02 -1.70
H 0.73 5.81 0.69
C -1.19 -3.01 -1.39
H -0.27 -5.53 0.01
H 1.16 -5.41 -1.01
H 1.82 1.55 1.12
C 0.12 1.68 2.50
C -0.31 -0.81 -0.88
O -1.10 3.34 -1.30
H -0.51 -0.35 1.87
C -1.33 -1.63 -1.38
H 1.93 -3.24 -0.14
O 0.35 3.86 0.33
C -0.02 -3.62 -0.93
H -0.90 2.04 2.47
H 1.68 -0.80 -0.09
H -0.44 -5.56 -1.74
H -2.00 -3.62 -1.77
C 0.11 5.23 0.00
SMILES: COC(=O)/C(=C/c1ccc(C)cc1)C1CC1

32
C14H16O2
H -1.45 -0.74 4.95
C 1.94 -0.24 -3.70
C -1.14 0.55 0.97
C -0.71 0.49 3.35
H -2.64 0.21 2.45
H -1.60 -3.19 -1.88
H 2.12 1.14 1.59
H 0.07 0.91 -3.85
C 0.72 0.98 -0.67
H -2.10 0.90 4.94
H 1.49 1.73 -0.78
C -0.73 -0.73 -1.77
H 1.88 -0.52 -4.75
H 2.36 -0.99 -3.05
O -0.41 -1.75 -0.97
C -1.40 -2.78 -0.89
H -0.99 -3.53 -0.23
C -1.59 0.39 2.27
C 2.20 1.20 -3.35
C 0.84 0.62 -3.14
H 2.33 1.91 -4.16
C 0.32 0.34 -1.78
H -2.33 -2.37 -0.49
H 2.82 1.39 -2.49
C 0.20 0.80 0.70
H 1.33 0.86 3.90
H -1.86 0.50 0.15
O -1.73 -0.69 -2.43
C 1.08 0.93 1.78
C -1.20 0.31 4.76
H -0.45 0.61 5.48
C 0.63 0.77 3.08
SMILES: COC(=O)/C(=C\c1ccc(C)cc1)C1CC1

23
C9H12O2
C 0.53 -1.60 1.06
H 0.12 -5.00 -1.64
C 0.53 3.15 -1.15
H 0.97 2.61 1.62
H 1.14 -2.09 1.82
C -0.45 2.76 -0.08
H 1.07 2.33 -1.62
H 1.21 -1.25 0.28
H -1.40 -4.09 -1.45
H -1.22 2.11 -0.50
C -0.39 -2.65 0.49
H 0.25 5.23 -1.08
H 1.49 4.62 -2.30
H -0.85 -5.16 -0.15
C -0.23 -0.46 1.67
O -1.54 -2.82 0.81
C 0.77 4.40 -1.53
O 0.26 -3.42 -0.40
C -0.53 -4.48 -0.94
H -1.02 -0.71 2.37
C 0.23 2.05 1.06
C 0.00 0.80 1.37
H -0.95 3.66 0.29
SMILES: C=CCC=C=CCC(=O)OC